## Electron affinities of radicals (computed, isolated molecules, 298.15 K, machine-learned potential, ±0.02 eV)

radical: anion | electron affinity (eV)
- C=C[C](C#CC)C=O: C=C[C-](C#CC)C=O | 2.047